Conformers, computed (gas phase, atoms numbered as in the SMILES, hydrogens last, ±0.1 kcal/mol)

NC(=O)N1CNC[C@H](C(F)(F)F)C1:

conformer: shape | ΔE (kcal/mol)
1: H14-N1-C2-O3 149°; N1-C2-N4-C5 -170°; C7-C8-C9-F10 179° | 0.00
2: H14-N1-C2-O3 -146°; N1-C2-N4-C5 34°; C7-C8-C9-F10 -62° | 0.13
3: H14-N1-C2-O3 -147°; N1-C2-N4-C5 172°; C7-C8-C9-F10 178° | 3.63
4: H14-N1-C2-O3 13°; N1-C2-N4-C5 -19°; C7-C8-C9-F10 176° | 5.41
5: H14-N1-C2-O3 -16°; N1-C2-N4-C5 164°; C7-C8-C9-F10 56° | 5.71

NN[C@H]1CCC[C@@H]2CNC[C@H]21:

1: H12-N1-N2-C3 -29°; N1-N2-C3-C4 148°; N2 on C3 axial; C8 on C7 equatorial; C10 on C11 equatorial | 0.00
2: H12-N1-N2-C3 -32°; N1-N2-C3-C4 66°; N2 on C3 axial; C8 on C7 equatorial; C10 on C11 equatorial | 0.00
3: H12-N1-N2-C3 75°; N1-N2-C3-C4 63°; N2 on C3 axial; C8 on C7 equatorial; C10 on C11 equatorial | 2.86
4: H12-N1-N2-C3 153°; N1-N2-C3-C4 -69°; N2 on C3 axial; C8 on C7 equatorial; C10 on C11 equatorial | 3.15
5: H12-N1-N2-C3 -29°; N1-N2-C3-C4 153° | 4.19

NN[C@H]1CCC[C@@H]2CNC[C@@H]21:

1: H12-N1-N2-C3 30°; N1-N2-C3-C4 75°; N2 on C3 equatorial; C8 on C7 axial; C10 on C11 equatorial | 0.00
2: H12-N1-N2-C3 89°; N1-N2-C3-C4 164°; N2 on C3 axial; C8 on C7 equatorial; C10 on C11 axial | 0.27
3: H12-N1-N2-C3 -156°; N1-N2-C3-C4 73°; N2 on C3 equatorial; C8 on C7 axial; C10 on C11 equatorial | 0.65
4: H12-N1-N2-C3 155°; N1-N2-C3-C4 167°; N2 on C3 axial; C8 on C7 equatorial; C10 on C11 axial | 0.83
5: H12-N1-N2-C3 -23°; N1-N2-C3-C4 153°; N2 on C3 equatorial; C8 on C7 axial; C10 on C11 equatorial | 1.58

C=C[C@H](Cc1ccccc1)OC(=O)CCF:

1: C1-C2-C3-C4 123°; C2-C3-C4-C5 69°; C3-C4-C5-C6 -103°; C2-C3-O11-C12 -155°; C3-O11-C12-O13 0° | 0.00
2: C1-C2-C3-C4 -109°; C2-C3-C4-C5 74°; C3-C4-C5-C6 -99°; C2-C3-O11-C12 -156°; C3-O11-C12-O13 0° | 0.07
3: C1-C2-C3-C4 -117°; C2-C3-C4-C5 -176°; C3-C4-C5-C6 98°; C2-C3-O11-C12 -129°; C3-O11-C12-O13 6° | 0.12
4: C1-C2-C3-C4 -128°; C2-C3-C4-C5 66°; C3-C4-C5-C6 76°; C2-C3-O11-C12 -86°; C3-O11-C12-O13 -3° | 0.46
5: C1-C2-C3-C4 118°; C2-C3-C4-C5 -76°; C3-C4-C5-C6 -98°; C2-C3-O11-C12 -163°; C3-O11-C12-O13 3° | 0.62